Calculated bond dissociation enthalpies (gas phase, 298.15 K, machine-learned potential, ±0.5 kcal/mol)

**CC(=O)NC1CC(C(C)(C)C)OC1=O**

| bond | radicals formed | bond dissociation enthalpy (kcal/mol) |
| --- | --- | --- |
| C-H | CC(=O)N[C]1CC(C(C)(C)C)OC1=O + hydrogen atom ([H]) | 84.4 |
| C-C | C[C](C)C1CC(NC(C)=O)C(=O)O1 + methyl radical ([CH3]) | 87.9 |
| C-C | CC(=O)NC1C[CH]OC1=O + tert-butyl radical (C[C](C)C) | 88.1 |
| C-C | methyl radical ([CH3]) + CC(C)(C)C1CC(N[C]=O)C(=O)O1 | 89.6 |
| C-N | CC([NH])=O + CC(C)(C)C1C[CH]C(=O)O1 | 91.8 |
| C-H | CC(=O)NC1C[C](C(C)(C)C)OC1=O + hydrogen atom ([H]) | 96.9 |
| C-N | acetyl radical (C[C]=O) + CC(C)(C)C1CC([NH])C(=O)O1 | 97.3 |
| C-H | [CH2]C(=O)NC1CC(C(C)(C)C)OC1=O + hydrogen atom ([H]) | 98.4 |
| C-H | CC(=O)NC1[CH]C(C(C)(C)C)OC1=O + hydrogen atom ([H]) | 100.7 |
| C-H | [CH2]C(C)(C)C1CC(NC(C)=O)C(=O)O1 + hydrogen atom ([H]) | 102.0 |
| N-H | CC(=O)[N]C1CC(C(C)(C)C)OC1=O + hydrogen atom ([H]) | 108.2 |

**CC(C)(C)C1CCCCC1c1ccccc1**

| bond | radicals formed | bond dissociation enthalpy (kcal/mol) |
| --- | --- | --- |
| C-C | tert-butyl radical (C[C](C)C) + [CH]1CCCCC1c1ccccc1 | 80.3 |
| C-C | methyl radical ([CH3]) + C[C](C)C1CCCCC1c1ccccc1 | 81.5 |
| C-H | CC(C)(C)C1CCCC[C]1c1ccccc1 + hydrogen atom ([H]) | 89.0 |
| C-H | CC(C)(C)[C]1CCCCC1c1ccccc1 + hydrogen atom ([H]) | 96.0 |
| C-H | CC(C)(C)C1[CH]CCCC1c1ccccc1 + hydrogen atom ([H]) | 98.0 |
| C-C | CC(C)(C)C1[CH]CCCC1 + phenyl radical ([c]1ccccc1) | 98.6 |
| C-H | CC(C)(C)C1CCC[CH]C1c1ccccc1 + hydrogen atom ([H]) | 98.8 |
| C-H | CC(C)(C)C1C[CH]CCC1c1ccccc1 + hydrogen atom ([H]) | 98.9 |
| C-H | CC(C)(C)C1CC[CH]CC1c1ccccc1 + hydrogen atom ([H]) | 99.2 |
| C-H | [CH2]C(C)(C)C1CCCCC1c1ccccc1 + hydrogen atom ([H]) | 100.3 |
| C-H | CC(C)(C)C1CCCCC1c1[c]cccc1 + hydrogen atom ([H]) | 111.9 |
| C-H | CC(C)(C)C1CCCCC1c1c[c]ccc1 + hydrogen atom ([H]) | 112.4 |
| C-H | CC(C)(C)C1CCCCC1c1cc[c]cc1 + hydrogen atom ([H]) | 112.9 |

**NCC1=CCCS1(=O)=O**

| bond | radicals formed | bond dissociation enthalpy (kcal/mol) |
| --- | --- | --- |
| C-N | amino radical ([NH2]) + [CH2]C1=CCCS1(=O)=O | 73.6 |
| C-H | N[CH]C1=CCCS1(=O)=O + hydrogen atom ([H]) | 78.6 |
| C-H | NCC1=C[CH]CS1(=O)=O + hydrogen atom ([H]) | 85.7 |
| C-H | NCC1=CC[CH]S1(=O)=O + hydrogen atom ([H]) | 99.4 |
| N-H | [NH]CC1=CCCS1(=O)=O + hydrogen atom ([H]) | 100.3 |
| C-C | [CH2]N + O=S1(=O)[C]=CCC1 | 102.3 |
| C-H | NCC1=[C]CCS1(=O)=O + hydrogen atom ([H]) | 111.6 |

**CS(=O)(=O)C1CC1Br**

| bond | radicals formed | bond dissociation enthalpy (kcal/mol) |
| --- | --- | --- |
| C-S | methyl radical ([CH3]) + O=[S](=O)C1CC1Br | 73.8 |
| C-Br | CS(=O)(=O)C1[CH]C1 + bromine atom ([Br]) | 77.1 |
| C-S | C[S](=O)=O + BrC1[CH]C1 | 79.7 |
| C-H | [CH2]S(=O)(=O)C1CC1Br + hydrogen atom ([H]) | 104.6 |
| C-H | CS(=O)(=O)C1C[C]1Br + hydrogen atom ([H]) | 106.3 |
| C-H | CS(=O)(=O)C1[CH]C1Br + hydrogen atom ([H]) | 109.3 |
| C-H | CS(=O)(=O)[C]1CC1Br + hydrogen atom ([H]) | 109.5 |

**OCCC(Br)CC1CC1**

| bond | radicals formed | bond dissociation enthalpy (kcal/mol) |
| --- | --- | --- |
| C-Br | OCC[CH]CC1CC1 + bromine atom ([Br]) | 72.4 |
| C-C | [CH2]O + [CH2]C(Br)CC1CC1 | 85.3 |
| C-C | OCC[CH]Br + [CH2]C1CC1 | 87.4 |
| C-C | [CH2]CO + Br[CH]CC1CC1 | 90.4 |
| C-O | hydroxyl radical ([OH]) + [CH2]CC(Br)CC1CC1 | 95.0 |
| C-H | OCCC(Br)[CH]C1CC1 + hydrogen atom ([H]) | 95.3 |
| C-H | O[CH]CC(Br)CC1CC1 + hydrogen atom ([H]) | 95.6 |
| C-C | [CH2]C(Br)CCO + [CH]1CC1 | 96.9 |
| C-H | OC[CH]C(Br)CC1CC1 + hydrogen atom ([H]) | 97.7 |
| C-H | OCC[C](Br)CC1CC1 + hydrogen atom ([H]) | 99.0 |
| O-H | [O]CCC(Br)CC1CC1 + hydrogen atom ([H]) | 105.1 |
| C-H | OCCC(Br)C[C]1CC1 + hydrogen atom ([H]) | 106.5 |
| C-H | OCCC(Br)CC1[CH]C1 + hydrogen atom ([H]) | 108.9 |

**CC(=O)ONC(=S)NC(C)C**

| bond | radicals formed | bond dissociation enthalpy (kcal/mol) |
| --- | --- | --- |
| N-O | CC([O])=O + CC(C)NC([NH])=S | 47.8 |
| C-O | acetyl radical (C[C]=O) + CC(C)NC(=S)N[O] | 63.3 |
| C-N | CC(=O)O[NH] + CC(C)N[C]=S | 75.7 |
| C-C | C[CH]NC(=S)NOC(C)=O + methyl radical ([CH3]) | 84.0 |
| C-N | CC(=O)ONC([NH])=S + isopropyl radical (C[CH]C) | 84.3 |
| N-H | CC(=O)O[N]C(=S)NC(C)C + hydrogen atom ([H]) | 89.5 |
| C-N | CC(=O)ON[C]=S + CC(C)[NH] | 94.4 |
| C-C | methyl radical ([CH3]) + CC(C)NC(=S)NO[C]=O | 94.7 |
| C-H | C[C](C)NC(=S)NOC(C)=O + hydrogen atom ([H]) | 96.5 |
| C-H | [CH2]C(=O)ONC(=S)NC(C)C + hydrogen atom ([H]) | 98.6 |
| N-H | CC(=O)ONC(=S)[N]C(C)C + hydrogen atom ([H]) | 98.7 |
| C-H | [CH2]C(C)NC(=S)NOC(C)=O + hydrogen atom ([H]) | 102.9 |

**COc1cccc(NCCl)c1**

| bond | radicals formed | bond dissociation enthalpy (kcal/mol) |
| --- | --- | --- |
| C-O | methyl radical ([CH3]) + [O]c1cccc(NCCl)c1 | 64.9 |
| C-N | COc1cccc([NH])c1 + [CH2]Cl | 74.3 |
| C-Cl | [CH2]Nc1cccc(OC)c1 + chlorine atom ([Cl]) | 78.5 |
| N-H | COc1cccc([N]CCl)c1 + hydrogen atom ([H]) | 91.2 |
| C-H | COc1cccc(N[CH]Cl)c1 + hydrogen atom ([H]) | 94.7 |
| C-H | [CH2]Oc1cccc(NCCl)c1 + hydrogen atom ([H]) | 97.8 |
| C-O | methoxy radical (C[O]) + ClCNc1c[c]ccc1 | 102.1 |
| C-N | COc1c[c]ccc1 + [NH]CCl | 102.8 |
| C-H | COc1c[c]cc(NCCl)c1 + hydrogen atom ([H]) | 112.6 |
| C-H | COc1[c]c(NCCl)ccc1 + hydrogen atom ([H]) | 112.7 |
| C-H | COc1[c]ccc(NCCl)c1 + hydrogen atom ([H]) | 113.6 |
| C-H | COc1cc[c]c(NCCl)c1 + hydrogen atom ([H]) | 113.9 |